Conformers, calculated (gas phase, atoms numbered as in the SMILES, hydrogens last, ±0.1 kcal/mol)

**C[C@]12CCCCC[C@H]1CCC2**

| conformer | shape | relative energy (kcal/mol) |
| --- | --- | --- |
| 1 | differs in other angles | 0.00 |
| 2 | differs in other angles | 1.16 |
| 3 | differs in other angles | 2.85 |

**C[C@]12CCCCC[C@@H]1CCC2**

| conformer | shape | relative energy (kcal/mol) |
| --- | --- | --- |
| 1 | differs in other angles | 0.00 |
| 2 | differs in other angles | 1.18 |

**CS[C@]12[C@H]3N(C(N)=O)C[C@@H](C)[C@@]3(CN)C[C@@]1(C(F)(F)F)N2C#N**

| conformer | shape | relative energy (kcal/mol) |
| --- | --- | --- |
| 1 | C1-S2-C3-C4 -101°; C4-N5-C6-N7 178°; N5-C6-N7-H28 -38°; C10-C12-C13-N14 -56°; C12-C13-N14-H38 88° | 0.00 |
| 2 | C1-S2-C3-C4 -100°; C4-N5-C6-N7 178°; N5-C6-N7-H28 -37°; C10-C12-C13-N14 72°; C12-C13-N14-H38 89° | 0.59 |
| 3 | C1-S2-C3-C4 -98°; C4-N5-C6-N7 177°; N5-C6-N7-H28 -37°; C10-C12-C13-N14 -171°; C12-C13-N14-H38 -62° | 0.80 |
| 4 | C1-S2-C3-C4 -102°; C4-N5-C6-N7 177°; N5-C6-N7-H28 -38°; C10-C12-C13-N14 73°; C12-C13-N14-H38 -52° | 1.98 |
| 5 | C1-S2-C3-C4 -140°; C4-N5-C6-N7 17°; N5-C6-N7-H28 23°; C10-C12-C13-N14 69°; C12-C13-N14-H38 -81° | 3.40 |

**O=C(Oc1nccnn1)n1nnc(/C=N/O)c1Br**

| conformer | shape | relative energy (kcal/mol) |
| --- | --- | --- |
| 1 | O1-C2-O3-C4 7°; C2-O3-C4-N5 73°; O1-C2-N10-N11 -174°; N12-C13-C14-N15 -179°; C14-N15-O16-H22 -179° | 0.00 |
| 2 | O1-C2-O3-C4 0°; C2-O3-C4-N5 -90°; O1-C2-N10-N11 177°; N12-C13-C14-N15 180°; C14-N15-O16-H22 180° | 0.04 |
| 3 | O1-C2-O3-C4 1°; C2-O3-C4-N5 -92°; O1-C2-N10-N11 178°; N12-C13-C14-N15 0°; C14-N15-O16-H22 -180° | 1.16 |
| 4 | O1-C2-O3-C4 11°; C2-O3-C4-N5 67°; O1-C2-N10-N11 12°; N12-C13-C14-N15 178°; C14-N15-O16-H22 179° | 1.65 |

**O=C(Oc1nccnn1)n1nnc(/C=N\O)c1Br**

| conformer | shape | relative energy (kcal/mol) |
| --- | --- | --- |
| 1 | O1-C2-O3-C4 5°; C2-O3-C4-N5 78°; O1-C2-N10-N11 -177°; N12-C13-C14-N15 0°; C14-N15-O16-H22 0°; hydrogen bond O16-H···N12 1.85 Å | 0.00 |
| 2 | O1-C2-O3-C4 -7°; C2-O3-C4-N5 -76°; O1-C2-N10-N11 163°; N12-C13-C14-N15 -138°; C14-N15-O16-H22 178° | 0.62 |
| 3 | O1-C2-O3-C4 -7°; C2-O3-C4-N5 106°; O1-C2-N10-N11 171°; N12-C13-C14-N15 -136°; C14-N15-O16-H22 178° | 0.73 |
| 4 | O1-C2-O3-C4 -1°; C2-O3-C4-N5 92°; O1-C2-N10-N11 -179°; N12-C13-C14-N15 -134°; C14-N15-O16-H22 178° | 0.73 |
| 5 | O1-C2-O3-C4 1°; C2-O3-C4-N5 -93°; O1-C2-N10-N11 178°; N12-C13-C14-N15 0°; C14-N15-O16-H22 180° | 1.33 |

**NC[C@H]1CC[C@@H](C(F)F)OCNC1**

| conformer | shape | relative energy (kcal/mol) |
| --- | --- | --- |
| 1 | H14-N1-C2-C3 -71°; N1-C2-C3-C4 169°; C5-C6-C7-F8 55° | 0.00 |
| 2 | H14-N1-C2-C3 66°; N1-C2-C3-C4 172°; C5-C6-C7-F8 -57° | 1.12 |
| 3 | H14-N1-C2-C3 -166°; N1-C2-C3-C4 -68°; C5-C6-C7-F8 55° | 1.19 |
| 4 | H14-N1-C2-C3 -68°; N1-C2-C3-C4 174°; C5-C6-C7-F8 -57° | 2.30 |
| 5 | H14-N1-C2-C3 -175°; N1-C2-C3-C4 56°; C5-C6-C7-F8 -178° | 2.44 |